Calculated enthalpies of homolysis (gas phase, 298.15 K, some bonds left out, from a machine-learned potential, ±2 kJ/mol):

**CCC1CCN(OC(C)=O)C(=O)C1**

bond,radicals formed,enthalpy of homolysis (kJ/mol)
N-O,CCC1CC[N]C(=O)C1 + CC([O])=O,253.7
C-O,CCC1CCN([O])C(=O)C1 + C[C]=O,303.3
C-C,[CH2]C + CC(=O)ON1CC[CH]CC1=O,370.5
C-C,[CH3] + [CH2]C1CCN(OC(C)=O)C(=O)C1,376.5
C-H,CCC1C[CH]N(OC(C)=O)C(=O)C1 + [H],391.2
C-H,CCC1[CH]C(=O)N(OC(C)=O)CC1 + [H],396.3
C-C,CCC1CCN(O[C]=O)C(=O)C1 + [CH3],399.8
C-H,CC[C]1CCN(OC(C)=O)C(=O)C1 + [H],409.9
C-H,C[CH]C1CCN(OC(C)=O)C(=O)C1 + [H],413.8
C-H,[CH2]C(=O)ON1CCC(CC)CC1=O + [H],414.5
C-H,CCC1[CH]CN(OC(C)=O)C(=O)C1 + [H],420.0
C-H,[CH2]CC1CCN(OC(C)=O)C(=O)C1 + [H],422.7

**CCC1CCN(SC)C(=O)C1**

bond,radicals formed,enthalpy of homolysis (kJ/mol)
C-S,CCC1CCN([S])C(=O)C1 + [CH3],274.1
N-S,CCC1CC[N]C(=O)C1 + C[S],293.9
C-C,[CH2]C + CSN1CC[CH]CC1=O,369.0
C-C,[CH3] + [CH2]C1CCN(SC)C(=O)C1,375.3
C-H,CCC1C[CH]N(SC)C(=O)C1 + [H],385.6
C-H,CCC1[CH]C(=O)N(SC)CC1 + [H],391.6
C-H,[CH2]SN1CCC(CC)CC1=O + [H],398.0
C-H,CC[C]1CCN(SC)C(=O)C1 + [H],407.3
C-H,C[CH]C1CCN(SC)C(=O)C1 + [H],413.7
C-H,CCC1[CH]CN(SC)C(=O)C1 + [H],417.9
C-H,[CH2]CC1CCN(SC)C(=O)C1 + [H],423.4

**CCC1CCN([N+](=O)[O-])C(=O)C1**

bond,radicals formed,enthalpy of homolysis (kJ/mol)
N-N,CCC1CC[N]C(=O)C1 + O=[N+][O-],188.0
C-C,[CH2]C + O=C1C[CH]CCN1[N+](=O)[O-],370.9
C-C,[CH3] + [CH2]C1CCN([N+](=O)[O-])C(=O)C1,376.6
C-H,CCC1[CH]C(=O)N([N+](=O)[O-])CC1 + [H],393.4
C-H,CCC1C[CH]N([N+](=O)[O-])C(=O)C1 + [H],399.2
C-H,CC[C]1CCN([N+](=O)[O-])C(=O)C1 + [H],409.3
C-H,C[CH]C1CCN([N+](=O)[O-])C(=O)C1 + [H],414.6
C-H,CCC1[CH]CN([N+](=O)[O-])C(=O)C1 + [H],422.6
C-H,[CH2]CC1CCN([N+](=O)[O-])C(=O)C1 + [H],425.2

**CCN1CCC(C(=O)OC)CC1=O**

bond,radicals formed,enthalpy of homolysis (kJ/mol)
C-C,[CH3] + [CH2]N1CCC(C(=O)OC)CC1=O,350.4
C-O,CCN1CCC(C([O])=O)CC1=O + [CH3],369.3
C-H,CCN1[CH]CC(C(=O)OC)CC1=O + [H],378.5
C-H,CCN1CC[C](C(=O)OC)CC1=O + [H],380.4
C-C,CCN1CC[CH]CC1=O + CO[C]=O,385.9
C-N,[CH2]C + COC(=O)C1CC[N]C(=O)C1,390.0
C-H,C[CH]N1CCC(C(=O)OC)CC1=O + [H],394.7
C-H,CCN1CCC(C(=O)OC)[CH]C1=O + [H],395.1
C-H,CCN1C[CH]C(C(=O)OC)CC1=O + [H],419.0
C-O,CCN1CCC([C]=O)CC1=O + C[O],421.8
C-H,[CH2]CN1CCC(C(=O)OC)CC1=O + [H],427.6

**CCN1CCC(C(C)(C)C)CC1=O**

bond,radicals formed,enthalpy of homolysis (kJ/mol)
C-C,[CH3] + [CH2]N1CCC(C(C)(C)C)CC1=O,348.1
C-C,CCN1CC[CH]CC1=O + C[C](C)C,352.0
C-C,CCN1CCC([C](C)C)CC1=O + [CH3],360.5
C-H,CCN1[CH]CC(C(C)(C)C)CC1=O + [H],379.2
C-N,[CH2]C + CC(C)(C)C1CC[N]C(=O)C1,388.4
C-H,CCN1CCC(C(C)(C)C)[CH]C1=O + [H],390.7
C-H,C[CH]N1CCC(C(C)(C)C)CC1=O + [H],394.0
C-H,CCN1CC[C](C(C)(C)C)CC1=O + [H],405.3
C-H,CCN1C[CH]C(C(C)(C)C)CC1=O + [H],414.9
C-H,[CH2]C(C)(C)C1CCN(CC)C(=O)C1 + [H],425.6
C-H,[CH2]CN1CCC(C(C)(C)C)CC1=O + [H],427.0

**CCN1CCC(C(N)=O)CC1=O**

bond,radicals formed,enthalpy of homolysis (kJ/mol)
C-C,[CH3] + [CH2]N1CCC(C(N)=O)CC1=O,350.5
C-C,CCN1CC[CH]CC1=O + N[C]=O,362.0
C-H,CCN1[CH]CC(C(N)=O)CC1=O + [H],378.9
C-H,CCN1CC[C](C(N)=O)CC1=O + [H],386.2
C-N,[CH2]C + NC(=O)C1CC[N]C(=O)C1,387.9
C-H,CCN1CCC(C(N)=O)[CH]C1=O + [H],392.6
C-H,C[CH]N1CCC(C(N)=O)CC1=O + [H],395.4
C-H,CCN1C[CH]C(C(N)=O)CC1=O + [H],415.2
C-N,CCN1CCC([C]=O)CC1=O + [NH2],417.6
C-H,[CH2]CN1CCC(C(N)=O)CC1=O + [H],427.9
N-H,CCN1CCC(C([NH])=O)CC1=O + [H],472.2

**CCN1CCC(CO)CC1=O**

bond,radicals formed,enthalpy of homolysis (kJ/mol)
C-C,[CH3] + [CH2]N1CCC(CO)CC1=O,349.5
C-C,CCN1CC[CH]CC1=O + [CH2]O,361.0
C-H,CCN1[CH]CC(CO)CC1=O + [H],381.3
C-N,[CH2]C + O=C1CC(CO)CC[N]1,388.7
C-H,CCN1CCC(CO)[CH]C1=O + [H],393.9
C-H,C[CH]N1CCC(CO)CC1=O + [H],394.1
C-O,[CH2]C1CCN(CC)C(=O)C1 + [OH],396.2
C-H,CCN1CCC([CH]O)CC1=O + [H],401.4
C-H,CCN1CC[C](CO)CC1=O + [H],409.9
C-H,CCN1C[CH]C(CO)CC1=O + [H],416.4
C-H,[CH2]CN1CCC(CO)CC1=O + [H],428.3
O-H,CCN1CCC(C[O])CC1=O + [H],438.9

**CCN1CCC(Cl)CC1=O**

bond,radicals formed,enthalpy of homolysis (kJ/mol)
C-C,[CH3] + [CH2]N1CCC(Cl)CC1=O,350.5
C-Cl,CCN1CC[CH]CC1=O + [Cl],355.6
C-H,CCN1[CH]CC(Cl)CC1=O + [H],379.4
C-N,[CH2]C + O=C1CC(Cl)CC[N]1,391.9
C-H,CCN1CCC(Cl)[CH]C1=O + [H],394.3
C-H,C[CH]N1CCC(Cl)CC1=O + [H],395.9
C-H,CCN1CC[C](Cl)CC1=O + [H],404.9
C-H,CCN1C[CH]C(Cl)CC1=O + [H],414.0
C-H,[CH2]CN1CCC(Cl)CC1=O + [H],427.6